## Enthalpies of isomers of C10H15N3O4S (calculated, gas phase, 298.15 K, ±0.3 kcal/mol)

| isomer | enthalpy above the lowest of these (kcal/mol) |
| --- | --- |
| COC(=O)[C@H]1COCC[C@H]1OCCc1nnsn1 | 3.4 |
| COC(=O)[C@H]1COCC[C@@H]1OCCc1nnsn1 | 0.0 |